Computed reaction energies (gas phase, 298.15 K, from a machine-learned potential, ±0.6 kcal/mol)

reaction	type	reaction enthalpy (kcal/mol)	ΔG (kcal/mol)	log10 K
COCCC(=O)C(O)CF = COCCC(=O)C(=O)CF + hydrogen, [H][H]	loss of hydrogen from the alcohol	23.4	13.5	-9.9
COCCC(=O)C(O)CF + hydrogen, [H][H] = COCCC(O)C(O)CF	hydrogenation of the C=O bond	-17.1	-8.8	6.5